Calculated bond lengths and angles (gas phase, atoms numbered as in the SMILES, hydrogens last):

**N[C@H]1C=C[C@@H](c2ccccc2)C=C1**

bond     length (Å)
N1-C2    1.471
C2-C3    1.502
C3=C4    1.333
C4-C5    1.502
C5-C6    1.519
C6:C7    1.395
C7:C8    1.388
C8:C9    1.393
C9:C10   1.389
C10:C11  1.393
C5-C12   1.502
C12=C13  1.333
C13-C2   1.498
C11:C6   1.392

angle      value (degrees)
N1-C2-C3   113.4
N1-C2-C13  108.4
C3-C2-C13  111.9
C2-C3-C4   124.2
C3-C4-C5   123.8
C4-C5-C6   110.5
C4-C5-C12  111.9
C6-C5-C12  110.9
C5-C6-C7   120.0
C5-C6-C11  121.1
C7-C6-C11  118.8
C6-C7-C8   120.7
C7-C8-C9   120.1
C8-C9-C10  119.6

**COC1(OCC(=O)N[C@@H]2C[C@H](C)[C@@H](C(F)(F)F)CN2C=O)CCC1**

bond     length (Å)
C1-O2    1.418
O2-C3    1.398
C3-O4    1.405
O4-C5    1.416
C5-C6    1.514
C6=O7    1.215
C6-N8    1.358
N8-C9    1.432
C9-C10   1.521
C10-C11  1.527
C11-C12  1.524
C11-C13  1.535
C13-C14  1.514
C14-F15  1.339
C14-F16  1.338
C14-F17  1.341
C13-C18  1.528
C18-N19  1.448
N19-C20  1.363
C20=O21  1.215
C3-C22   1.537
C22-C23  1.547
C23-C24  1.547
C24-C3   1.536
N19-C9   1.464

angle       value (degrees)
C1-O2-C3    114.1
O2-C3-O4    111.5
O2-C3-C22   114.6
O2-C3-C24   108.3
O4-C3-C22   112.8
O4-C3-C24   118.2
C22-C3-C24  90.0
C3-O4-C5    113.4
O4-C5-C6    110.1
C5-C6-O7    121.1
C5-C6-N8    114.9
O7-C6-N8    124.0
C6-N8-C9    122.3
N8-C9-C10   109.7

**N#C[C@@H](CCl)C(=O)O**

bond    length (Å)
N1#C2   1.156
C2-C3   1.466
C3-C4   1.523
C4-Cl5  1.776
C3-C6   1.527
C6=O7   1.197
C6-O8   1.338

angle      value (degrees)
N1-C2-C3   178.4
C2-C3-C4   109.8
C2-C3-C6   108.7
C4-C3-C6   110.7
C3-C4-Cl5  109.5
C3-C6-O7   124.2
C3-C6-O8   111.0
O7-C6-O8   124.9